**Reaction thermochemistry, calculated (isolated molecules, 298.15 K, machine-learned potential, ±3 kJ/mol)**

| reaction | type | reaction enthalpy (kJ/mol) |
| --- | --- | --- |
| CN(CCl)CNS(=O)(=O)CS + Cl → CN(C)CNS(=O)(=O)CS + ClCl | reverse of the chlorination of a saturated carbon | 126.5 |
| CN(C)C(Cl)NS(=O)(=O)CS + Cl → CN(C)CNS(=O)(=O)CS + ClCl | reverse of the chlorination of a saturated carbon | 136.1 |
| CC=C=O + Cc1ccc(C(F)(F)F)cc1 → O=C=CCc1ccc(C(F)(F)F)cc1 + C | reverse of the exchange of groups with methane | -8.8 |
| Cc1ccc(CC=C=O)cc1 + FC(F)F → O=C=CCc1ccc(C(F)(F)F)cc1 + C | reverse of the exchange of groups with methane | -22.5 |
| O=C=CC(Cl)c1ccc(C(F)(F)F)cc1 + Cl → O=C=CCc1ccc(C(F)(F)F)cc1 + ClCl | reverse of the chlorination of a saturated carbon | 120.1 |
| O=C=CCc1ccc(C(F)(F)F)cc1Cl + Cl → O=C=CCc1ccc(C(F)(F)F)cc1 + ClCl | reverse of the chlorination of the aromatic ring | 120.6 |
| Cc1ccc(COC(Br)Cc2ccc(C)cc2)cc1 → Cc1ccc(C=COCc2ccc(C)cc2)cc1 + Br | reverse of the addition of hydrogen bromide to the C=C bond | 78.8 |
| Cc1ccc(COCC(O)c2ccc(C)cc2)cc1 → Cc1ccc(C=COCc2ccc(C)cc2)cc1 + O | reverse of the addition of water to the C=C bond | 24.6 |
| C=COCc1ccc(C)cc1 + Cc1ccc(C)cc1 → Cc1ccc(C=COCc2ccc(C)cc2)cc1 + C | reverse of the exchange of groups with methane | -25.6 |
| Cc1ccc(C=COCc2ccc(C)cc2Cl)cc1 + Cl → Cc1ccc(C=COCc2ccc(C)cc2)cc1 + ClCl | reverse of the chlorination of the aromatic ring | 123.3 |
| O=[N+]([O-])CC(Br)C(Br)CF → O=[N+]([O-])CC=CCF + BrBr | reverse of the addition of bromine to the C=C bond | 113.5 |
| NCC=CCF + 2 O → O=[N+]([O-])CC=CCF + 3 [H][H] | reverse of the reduction of the nitro group with hydrogen | 436.5 |
| O=[N+]([O-])CC(Cl)CCF → O=[N+]([O-])CC=CCF + Cl | reverse of the addition of hydrogen chloride to the C=C bond | 66.1 |
| O=[N+]([O-])CCC(Cl)CF → O=[N+]([O-])CC=CCF + Cl | reverse of the addition of hydrogen chloride to the C=C bond | 68.9 |
| NC(=O)c1cccc(C(=O)NCCO)c1 → NC(=O)c1cccc(C(=O)NCC=O)c1 + [H][H] | reverse of the hydrogenation of the C=O bond | 75.8 |
| NC(=O)c1cccc(C(=O)NCC(O)O)c1 → NC(=O)c1cccc(C(=O)NCC=O)c1 + O | reverse of the hydration of the carbonyl group | 38.3 |
| N#CC(O)CNC(=O)c1cccc(C(N)=O)c1 → NC(=O)c1cccc(C(=O)NCC=O)c1 + C#N | reverse of the addition of hydrogen cyanide to the carbonyl group | 59.5 |
| NC(=O)c1cccc(C(=O)NCC(=O)O)c1 + O → NC(=O)c1cccc(C(=O)NCC=O)c1 + OO | reverse of the oxidation of the C(=O)-H group with hydrogen peroxide | 367.0 |
| C=CCS(C)(=O)=O + Br → CS(=O)(=O)CCCBr | reverse of the loss of hydrogen bromide | -69.9 |
| CS(=O)(=O)CCCN + Br → CS(=O)(=O)CCCBr + N | reverse of the exchange of bromine for amino | -18.8 |
| O=S(=O)(CCl)CCCBr + Cl → CS(=O)(=O)CCCBr + ClCl | reverse of the chlorination of a saturated carbon | 95.1 |
| CS(=O)(=O)CCC(Cl)Br + Cl → CS(=O)(=O)CCCBr + ClCl | reverse of the chlorination of a saturated carbon | 109.9 |
| N#CC1CN(F)CC(Cl)O1 + Cl → N#CC1CN(F)CCO1 + ClCl | reverse of the chlorination of a saturated carbon | 120.7 |
| C#N + CC1CN(F)CCO1 → N#CC1CN(F)CCO1 + C | reverse of the exchange of groups with methane | -4.8 |
| N#CC1OCCN(F)C1Cl + Cl → N#CC1CN(F)CCO1 + ClCl | reverse of the chlorination of a saturated carbon | 107.8 |
| NC(=O)C1CN(F)CCO1 → N#CC1CN(F)CCO1 + O | reverse of the addition of water to the C≡N bond | 101.7 |